Computed conformers of CS(=O)(=O)c1ccc(C=O)c(/C=N/c2ncccn2)c1 (isolated molecules, atoms numbered as in the SMILES, hydrogens last, ±0.1 kcal/mol)

conformer: shape, ΔE (kcal/mol)
- 1: C1-S2-C5-C6 -86°; C7-C8-C9-O10 26°; C8-C11-C12-N13 17°; C12-N13-C14-N15 145°, 0.00
- 2: C1-S2-C5-C6 103°; C7-C8-C9-O10 -168°; C8-C11-C12-N13 -165°; C12-N13-C14-N15 36°, 0.11
- 3: C1-S2-C5-C6 -87°; C7-C8-C9-O10 -24°; C8-C11-C12-N13 -15°; C12-N13-C14-N15 -145°, 0.29
- 4: C1-S2-C5-C6 104°; C7-C8-C9-O10 -175°; C8-C11-C12-N13 -166°; C12-N13-C14-N15 -36°, 0.41